**Isomers (computed, gas phase, 298.15 K)**

**C15H29N5O3 (±1.4 kJ/mol)**

| isomer | ΔH relative to the lowest isomer listed (kJ/mol) |
| --- | --- |
| CC[C@@]1([C@@H](NO)[C@H]2C[C@@H]3CC[C@@H](C(N)=O)N[C@H]3N2)CCNCO1 | 0 |
| CC[C@@]1([C@@H](NO)[C@@H]2C[C@@H]3CC[C@@H](C(N)=O)N[C@@H]3N2)CCNCO1 | 3 |
| CC[C@@]1([C@@H](NO)[C@@H]2C[C@H]3CC[C@H](C(N)=O)N[C@@H]3N2)CCNCO1 | 6 |
| CC[C@@]1([C@@H](NO)[C@H]2C[C@@H]3CC[C@H](C(N)=O)N[C@H]3N2)CCNCO1 | 16 |

**C10H8BrNO2 (±3 kJ/mol)**

| isomer | ΔH relative to the lowest isomer listed (kJ/mol) |
| --- | --- |
| COC(=O)c1c[nH]c2cc(Br)ccc12 | 0 |
| COC(=O)c1ccc2c(Br)c[nH]c2c1 | 12 |
| CC(=O)Oc1ccc2c(Br)c[nH]c2c1 | 19 |
| CC(=O)Nc1cc2ccc(Br)cc2o1 | 21 |
| CC(=O)Oc1c[nH]c2cc(Br)ccc12 | 21 |
| CC(=O)Nc1ccc2cc(Br)oc2c1 | 41 |

**C9H12N6OS (±3 kJ/mol)**

| isomer | ΔH relative to the lowest isomer listed (kJ/mol) |
| --- | --- |
| N#C[C@@H]1CC[C@H](NC(=O)Nc2ncns2)CN1 | 0 |
| CC(=O)Nc1nsc(CCCc2cnn[nH]2)n1 | 57 |
| CC(C)(/N=C/c1cn[nH]c1)[C@@H](O)c1nnns1 | 259 |

**C10H12FNO2 (±3 kJ/mol)**

| isomer | ΔH relative to the lowest isomer listed (kJ/mol) |
| --- | --- |
| NCCOC(=O)Cc1ccc(F)cc1 | 0 |
| C[C@@H](CF)OC(=O)Cc1ccncc1 | 4 |
| CO/C(CO)=N/Cc1ccc(F)cc1 | 105 |